## Conformers (computed, isolated molecules, atoms numbered as in the SMILES, hydrogens last, machine-learned potential, ±0.4 kJ/mol)

### C=C(/C=N/O)[C@@H]1CC[C@H](Cl)OC1

conformer: shape | energy above the lowest (kJ/mol)
1: C1-C2-C3-N4 179°; C3-N4-O5-H16 180°; C1-C2-C6-C7 102°; C2 on C6 axial; Cl10 on C9 equatorial | 0.00
2: C1-C2-C3-N4 -173°; C3-N4-O5-H16 180°; C1-C2-C6-C7 9°; C2 on C6 axial; Cl10 on C9 equatorial | 7.75
3: C1-C2-C3-N4 -178°; C3-N4-O5-H16 -178°; C1-C2-C6-C7 -121° | 8.18
4: C1-C2-C3-N4 179°; C3-N4-O5-H16 -180°; C1-C2-C6-C7 109° | 15.61
5: C1-C2-C3-N4 -29°; C3-N4-O5-H16 178°; C1-C2-C6-C7 111°; C2 on C6 axial; Cl10 on C9 equatorial | 16.28

### C=C(/C=N\O)[C@@H]1CC[C@@H](Cl)OC1

1: C1-C2-C3-N4 163°; C3-N4-O5-H16 -179°; C1-C2-C6-C7 114°; C2 on C6 equatorial; Cl10 on C9 equatorial | 0.00
2: C1-C2-C3-N4 18°; C3-N4-O5-H16 177°; C1-C2-C6-C7 11°; C2 on C6 equatorial; Cl10 on C9 equatorial | 2.34

### C=C(/C=N\O)[C@@H]1CC[C@H](Cl)OC1

1: C1-C2-C3-N4 -167°; C3-N4-O5-H16 180°; C1-C2-C6-C7 10°; C2 on C6 equatorial; Cl10 on C9 axial | 0.00
2: C1-C2-C3-N4 -159°; C3-N4-O5-H16 180°; C1-C2-C6-C7 82°; C2 on C6 equatorial; Cl10 on C9 axial | 3.85
3: C1-C2-C3-N4 17°; C3-N4-O5-H16 177°; C1-C2-C6-C7 11°; C2 on C6 equatorial; Cl10 on C9 axial | 3.90
4: C1-C2-C3-N4 -16°; C3-N4-O5-H16 -178°; C1-C2-C6-C7 111°; C2 on C6 equatorial; Cl10 on C9 axial | 5.93
5: C1-C2-C3-N4 -166°; C3-N4-O5-H16 180°; C1-C2-C6-C7 11° | 21.87

### C=C(/C=N/O)[C@@H]1CC[C@@H](OCC(F)F)[C@H](N)N(CC)C1

1: C1-C2-C3-N4 -178°; C3-N4-O5-H24 179°; C1-C2-C6-C7 89°; C8-C9-O10-C11 -77°; C9-O10-C11-C12 -164° | 0.00
2: C1-C2-C3-N4 -178°; C3-N4-O5-H24 -179°; C1-C2-C6-C7 25°; C8-C9-O10-C11 68°; C9-O10-C11-C12 -154° | 0.05
3: C1-C2-C3-N4 -179°; C3-N4-O5-H24 179°; C1-C2-C6-C7 -113°; C8-C9-O10-C11 -162°; C9-O10-C11-C12 160° | 0.07
4: C1-C2-C3-N4 178°; C3-N4-O5-H24 179°; C1-C2-C6-C7 100°; C8-C9-O10-C11 -83°; C9-O10-C11-C12 -92° | 3.29
5: C1-C2-C3-N4 -178°; C3-N4-O5-H24 -180°; C1-C2-C6-C7 21°; C8-C9-O10-C11 56°; C9-O10-C11-C12 131° | 5.12

### C=C(/C=N/O)[C@@H]1CC[C@H](OCC(F)F)[C@@H](N)N(CC)C1

1: C1-C2-C3-N4 -180°; C3-N4-O5-H24 -179°; C1-C2-C6-C7 17°; C8-C9-O10-C11 136°; C9-O10-C11-C12 -90° | 0.00
2: C1-C2-C3-N4 -179°; C3-N4-O5-H24 179°; C1-C2-C6-C7 -117°; C8-C9-O10-C11 148°; C9-O10-C11-C12 -93° | 3.05
3: C1-C2-C3-N4 -180°; C3-N4-O5-H24 -180°; C1-C2-C6-C7 17°; C8-C9-O10-C11 89°; C9-O10-C11-C12 85° | 3.63
4: C1-C2-C3-N4 -180°; C3-N4-O5-H24 180°; C1-C2-C6-C7 17°; C8-C9-O10-C11 -54°; C9-O10-C11-C12 -150° | 6.88
5: C1-C2-C3-N4 179°; C3-N4-O5-H24 179°; C1-C2-C6-C7 101°; C8-C9-O10-C11 107°; C9-O10-C11-C12 -69° | 9.31

### C=C(/C=N/O)[C@@H]1CC[C@H](OCC(F)F)[C@H](N)N(CC)C1

1: C1-C2-C3-N4 179°; C3-N4-O5-H24 -180°; C1-C2-C6-C7 19°; C8-C9-O10-C11 72°; C9-O10-C11-C12 -111° | 0.00
2: C1-C2-C3-N4 179°; C3-N4-O5-H24 180°; C1-C2-C6-C7 101°; C8-C9-O10-C11 152°; C9-O10-C11-C12 170° | 1.45
3: C1-C2-C3-N4 179°; C3-N4-O5-H24 180°; C1-C2-C6-C7 101°; C8-C9-O10-C11 84°; C9-O10-C11-C12 -179° | 2.20
4: C1-C2-C3-N4 -25°; C3-N4-O5-H24 177°; C1-C2-C6-C7 -122°; C8-C9-O10-C11 81°; C9-O10-C11-C12 -173° | 4.33
5: C1-C2-C3-N4 -178°; C3-N4-O5-H24 179°; C1-C2-C6-C7 -117°; C8-C9-O10-C11 63°; C9-O10-C11-C12 63° | 10.39